Bond lengths and angles of CC#C/C=C/C=C/C=C\NC(C)=O, computed (isolated molecules, atoms numbered as in the SMILES, hydrogens last)

bond: length (Å)
C1-C2: 1.459
C2#C3: 1.210
C3-C4: 1.420
C4=C5: 1.350
C5-C6: 1.440
C6=C7: 1.351
C7-C8: 1.442
C8=C9: 1.346
C9-N10: 1.389
N10-C11: 1.376
C11-C12: 1.507
C11=O13: 1.213

angle: value (degrees)
C1-C2-C3: 179.3
C2-C3-C4: 179.0
C3-C4-C5: 123.5
C4-C5-C6: 123.4
C5-C6-C7: 123.4
C6-C7-C8: 123.9
C7-C8-C9: 125.8
C8-C9-N10: 124.9
C9-N10-C11: 122.3
N10-C11-C12: 115.0
N10-C11-O13: 122.3
C12-C11-O13: 122.7